Conformers (computed, gas phase, atoms numbered as in the SMILES, hydrogens last, ±0.4 kJ/mol)

S[C@H]1CCCc2nnc(CCCc3ccc4ncnnc4c3)nc21

{"conformer": "1", "shape": "H25-S1-C2-C3 -172°; N8-C9-C10-C11 -49°; C9-C10-C11-C12 -68°; C10-C11-C12-C13 71°; C11-C12-C13-C14 71°", "relative_energy_kj_per_mol": 0.0}
{"conformer": "2", "shape": "H25-S1-C2-C3 30°; N8-C9-C10-C11 62°; C9-C10-C11-C12 57°; C10-C11-C12-C13 -83°; C11-C12-C13-C14 -63°", "relative_energy_kj_per_mol": 4.9}
{"conformer": "3", "shape": "H25-S1-C2-C3 -175°; N8-C9-C10-C11 -111°; C9-C10-C11-C12 65°; C10-C11-C12-C13 -176°; C11-C12-C13-C14 75°", "relative_energy_kj_per_mol": 16.8}
{"conformer": "4", "shape": "H25-S1-C2-C3 60°; N8-C9-C10-C11 147°; C9-C10-C11-C12 -65°; C10-C11-C12-C13 171°; C11-C12-C13-C14 -76°", "relative_energy_kj_per_mol": 18.8}
{"conformer": "5", "shape": "H25-S1-C2-C3 57°; N8-C9-C10-C11 -101°; C9-C10-C11-C12 68°; C10-C11-C12-C13 67°; C11-C12-C13-C14 -92°", "relative_energy_kj_per_mol": 19.2}

S[C@H]1CCN[C@@H]2C[C@H]12

{"conformer": "1", "shape": "H9-S1-C2-C3 62°", "relative_energy_kj_per_mol": 0.0}
{"conformer": "2", "shape": "H9-S1-C2-C3 -73°", "relative_energy_kj_per_mol": 0.0}
{"conformer": "3", "shape": "H9-S1-C2-C3 -62°", "relative_energy_kj_per_mol": 1.9}
{"conformer": "4", "shape": "H9-S1-C2-C3 55°", "relative_energy_kj_per_mol": 2.7}